Conformers (computed, isolated molecules, atoms numbered as in the SMILES, hydrogens last, ±0.1 kcal/mol)

**CCNC(=S)Nc1ccc(N)cc1**

| conformer | shape | energy above the lowest (kcal/mol) |
| --- | --- | --- |
| 1 | C1-C2-N3-C4 -84°; C2-N3-C4-S5 -4°; N3-C4-N6-C7 0°; C4-N6-C7-C8 -116°; C9-C10-N11-H23 157° | 0.00 |
| 2 | C1-C2-N3-C4 -84°; C2-N3-C4-S5 -6°; N3-C4-N6-C7 2°; C4-N6-C7-C8 -73°; C9-C10-N11-H23 26° | 0.06 |
| 3 | C1-C2-N3-C4 -175°; C2-N3-C4-S5 3°; N3-C4-N6-C7 4°; C4-N6-C7-C8 114°; C9-C10-N11-H23 -26° | 0.34 |
| 4 | C1-C2-N3-C4 -56°; C2-N3-C4-S5 148°; N3-C4-N6-C7 -34°; C4-N6-C7-C8 141°; C9-C10-N11-H23 27° | 3.48 |
| 5 | C1-C2-N3-C4 162°; C2-N3-C4-S5 144°; N3-C4-N6-C7 -34°; C4-N6-C7-C8 150°; C9-C10-N11-H23 -157° | 4.01 |

**O/N=C/c1ccccc1Nc1nncs1**

| conformer | shape | energy above the lowest (kcal/mol) |
| --- | --- | --- |
| 1 | H16-O1-N2-C3 -180°; N2-C3-C4-C5 -180°; C8-C9-N10-C11 0°; C9-N10-C11-N12 0°; hydrogen bond N10-H···N2 1.86 Å | 0.00 |
| 2 | H16-O1-N2-C3 180°; N2-C3-C4-C5 -176°; C8-C9-N10-C11 -21°; C9-N10-C11-N12 174°; hydrogen bond N10-H···N2 1.89 Å | 1.68 |
| 3 | H16-O1-N2-C3 -180°; N2-C3-C4-C5 16°; C8-C9-N10-C11 -104°; C9-N10-C11-N12 160° | 5.71 |

**O/N=C\c1ccccc1Nc1nncs1**

| conformer | shape | energy above the lowest (kcal/mol) |
| --- | --- | --- |
| 1 | H16-O1-N2-C3 -178°; N2-C3-C4-C5 133°; C8-C9-N10-C11 25°; C9-N10-C11-N12 -158°; hydrogen bond N10-H···O1 1.89 Å | 0.00 |
| 2 | H16-O1-N2-C3 176°; N2-C3-C4-C5 -134°; C8-C9-N10-C11 -13°; C9-N10-C11-N12 -9°; hydrogen bond N10-H···O1 1.84 Å | 0.00 |
| 3 | H16-O1-N2-C3 -178°; N2-C3-C4-C5 -128°; C8-C9-N10-C11 56°; C9-N10-C11-N12 162° | 1.67 |

**NC(=O)[C@]1(Cl)CCC[C@H](C(=O)Oc2nnc[nH]2)CC1**

| conformer | shape | energy above the lowest (kcal/mol) |
| --- | --- | --- |
| 1 | H20-N1-C2-O3 -2°; N1-C2-C4-Cl5 -12°; C8-C9-C10-O11 -26°; C9-C10-O12-C13 177°; C10-O12-C13-N14 -180°; hydrogen bond N17-H···O11 2.05 Å | 0.00 |
| 2 | H20-N1-C2-O3 -3°; N1-C2-C4-Cl5 -15°; C8-C9-C10-O11 -67°; C9-C10-O12-C13 -180°; C10-O12-C13-N14 179°; hydrogen bond N17-H···O11 2.04 Å | 0.49 |
| 3 | H20-N1-C2-O3 6°; N1-C2-C4-Cl5 28°; C8-C9-C10-O11 121°; C9-C10-O12-C13 180°; C10-O12-C13-N14 -175°; hydrogen bond N17-H···O11 2.05 Å | 0.93 |
| 4 | H20-N1-C2-O3 -10°; N1-C2-C4-Cl5 -47°; C8-C9-C10-O11 -11°; C9-C10-O12-C13 176°; C10-O12-C13-N14 -179°; hydrogen bond N17-H···O11 2.05 Å | 1.26 |

**NC(=O)[C@]1(Cl)CCC[C@@H](C(=O)Oc2nnc[nH]2)CC1**

| conformer | shape | energy above the lowest (kcal/mol) |
| --- | --- | --- |
| 1 | H20-N1-C2-O3 -3°; N1-C2-C4-Cl5 -16°; C8-C9-C10-O11 2°; C9-C10-O12-C13 -179°; C10-O12-C13-N14 178°; hydrogen bond N17-H···O11 2.05 Å | 0.00 |
| 2 | H20-N1-C2-O3 174°; N1-C2-C4-Cl5 15°; C8-C9-C10-O11 109°; C9-C10-O12-C13 177°; C10-O12-C13-N14 -177°; hydrogen bond N17-H···O11 2.05 Å | 0.11 |
| 3 | H20-N1-C2-O3 4°; N1-C2-C4-Cl5 15°; C8-C9-C10-O11 25°; C9-C10-O12-C13 -176°; C10-O12-C13-N14 177°; hydrogen bond N17-H···O11 2.05 Å | 0.25 |
| 4 | H20-N1-C2-O3 3°; N1-C2-C4-Cl5 17°; C8-C9-C10-O11 -111°; C9-C10-O12-C13 180°; C10-O12-C13-N14 179°; hydrogen bond N17-H···O11 2.05 Å | 0.42 |
| 5 | H20-N1-C2-O3 -162°; N1-C2-C4-Cl5 -48°; C8-C9-C10-O11 27°; C9-C10-O12-C13 -175°; C10-O12-C13-N14 175°; hydrogen bond N17-H···O11 2.05 Å | 1.39 |

**Cc1ccc(/C=C/[C@H](O)C(=O)O)cc1**

| conformer | shape | energy above the lowest (kcal/mol) |
| --- | --- | --- |
| 1 | C4-C5-C6-C7 -177°; C6-C7-C8-O9 5°; C7-C8-O9-H23 -119°; C7-C8-C10-O11 119°; C8-C10-O12-H24 179°; hydrogen bond O9-H···O11 2.05 Å | 0.00 |
| 2 | C4-C5-C6-C7 169°; C6-C7-C8-O9 5°; C7-C8-O9-H23 -117°; C7-C8-C10-O11 119°; C8-C10-O12-H24 179°; hydrogen bond O9-H···O11 2.06 Å | 0.04 |
| 3 | C4-C5-C6-C7 10°; C6-C7-C8-O9 -125°; C7-C8-O9-H23 -118°; C7-C8-C10-O11 115°; C8-C10-O12-H24 179°; hydrogen bond O9-H···O11 2.05 Å | 0.84 |
| 4 | C4-C5-C6-C7 170°; C6-C7-C8-O9 -3°; C7-C8-O9-H23 -78°; C7-C8-C10-O11 -74°; C8-C10-O12-H24 -177° | 2.41 |
| 5 | C4-C5-C6-C7 -173°; C6-C7-C8-O9 -130°; C7-C8-O9-H23 -136°; C7-C8-C10-O11 135°; C8-C10-O12-H24 9°; hydrogen bond O9-H···O11 2.04 Å | 2.45 |